Computed conformers (isolated molecules, atoms numbered as in the SMILES, hydrogens last, ±0.004 eV)

O=N[C@@H](CCl)Oc1ccccc1

conformer  shape                                                                      relative energy (eV)
1          O1-N2-C3-C4 -119°; N2-C3-C4-Cl5 -166°; N2-C3-O6-C7 82°; C3-O6-C7-C8 168°   0.000
2          O1-N2-C3-C4 -123°; N2-C3-C4-Cl5 64°; N2-C3-O6-C7 79°; C3-O6-C7-C8 172°     0.022
3          O1-N2-C3-C4 107°; N2-C3-C4-Cl5 -70°; N2-C3-O6-C7 76°; C3-O6-C7-C8 178°     0.027
4          O1-N2-C3-C4 -130°; N2-C3-C4-Cl5 -77°; N2-C3-O6-C7 156°; C3-O6-C7-C8 -174°  0.110

O=N[C@@H](CCl)[N+](=O)[O-]

conformer  shape                                                  relative energy (eV)
1          O1-N2-C3-C4 64°; N2-C3-C4-Cl5 -177°; N2-C3-N6-O7 -72°  0.000
2          O1-N2-C3-C4 109°; N2-C3-C4-Cl5 -72°; N2-C3-N6-O7 68°   0.022
3          O1-N2-C3-C4 1°; N2-C3-C4-Cl5 -79°; N2-C3-N6-O7 87°     0.046
4          O1-N2-C3-C4 74°; N2-C3-C4-Cl5 52°; N2-C3-N6-O7 43°     0.075

11
O=N[C@@H](CCl)[N+](=O)[O-] conformer 1, 0.000 eV
O 0.8356 2.2748 -0.1657
N 1.0480 1.1875 -0.6248
C 0.3839 0.1092 0.2106
C -1.1136 0.2732 0.1720
Cl -1.8884 -0.9401 1.2052
N 0.8124 -1.1745 -0.4135
O 0.3123 -1.4504 -1.4901
O 1.6559 -1.8220 0.1821
H 0.7991 0.1391 1.2139
H -1.3631 1.2592 0.5510
H -1.4820 0.1439 -0.8406

11
O=N[C@@H](CCl)[N+](=O)[O-] conformer 2, 0.022 eV
O -1.2500 1.7267 1.2244
N -0.2546 1.4445 0.6239
C -0.1514 -0.0400 0.3444
C -0.3560 -0.2753 -1.1329
Cl -2.0641 -0.0005 -1.5296
N 1.2455 -0.3849 0.7556
O 1.4706 -0.3035 1.9503
O 2.0473 -0.6865 -0.1127
H -0.8332 -0.5911 0.9861
H -0.1036 -1.2976 -1.3906
H 0.2494 0.4084 -1.7188

11
O=N[C@@H](CCl)[N+](=O)[O-] conformer 3, 0.046 eV
O 1.4638 -1.0378 -1.3135
N 1.3064 -1.0725 -0.1314
C 0.3254 0.0002 0.3718
C -0.2773 0.8679 -0.6992
Cl 0.9062 2.1099 -1.1589
N -0.7158 -0.8128 1.0698
O -0.5148 -1.0891 2.2371
O -1.6677 -1.1713 0.3916
H 0.8609 0.5496 1.1401
H -1.1647 1.3674 -0.3255
H -0.5224 0.2885 -1.5819

11
O=N[C@@H](CCl)[N+](=O)[O-] conformer 4, 0.075 eV
O 2.1145 -1.1404 -0.1926
N 1.0870 -1.1539 0.4261
C 0.3391 0.1521 0.2321
C -0.2728 0.2233 -1.1406
Cl -1.2462 -1.2177 -1.4994
N -0.6602 0.2369 1.3423
O -0.2384 -0.0843 2.4391
O -1.7776 0.6487 1.0866
H 1.0396 0.9690 0.3988
H 0.5301 0.2737 -1.8702
H -0.9152 1.0926 -1.2221

O=N[C@@H](CCl)c1ccc(Cl)cc1

conformer  shape                                                   relative energy (eV)
1          O1-N2-C3-C4 128°; N2-C3-C4-Cl5 -66°; N2-C3-C6-C7 123°   0.000
2          O1-N2-C3-C4 -20°; N2-C3-C4-Cl5 -68°; N2-C3-C6-C7 119°   0.021
3          O1-N2-C3-C4 -12°; N2-C3-C4-Cl5 -172°; N2-C3-C6-C7 120°  0.028
4          O1-N2-C3-C4 76°; N2-C3-C4-Cl5 62°; N2-C3-C6-C7 142°     0.085
5          O1-N2-C3-C4 -136°; N2-C3-C4-Cl5 57°; N2-C3-C6-C7 70°    0.120

19
O=N[C@@H](CCl)c1ccc(Cl)cc1 conformer 1, 0.000 eV
O -1.8992 1.0815 -2.5414
N -0.8284 1.2231 -2.0142
C -0.2083 -0.0760 -1.5718
C 1.1978 -0.1211 -2.1354
Cl 1.1691 -0.2044 -3.9149
C -0.1947 -0.0695 -0.0679
C -0.8275 -1.0897 0.6386
C -0.8184 -1.1047 2.0276
C -0.1769 -0.0798 2.7094
Cl -0.1616 -0.0883 4.4379
C 0.4478 0.9555 2.0264
C 0.4362 0.9562 0.6381
H -0.8143 -0.8958 -1.9581
H 1.7512 0.7732 -1.8637
H 1.7209 -1.0003 -1.7723
H -1.3318 -1.8809 0.1007
H -1.3042 -1.8963 2.5779
H 0.9323 1.7477 2.5771
H 0.9098 1.7693 0.1060

19
O=N[C@@H](CCl)c1ccc(Cl)cc1 conformer 2, 0.021 eV
O 0.4287 -3.0105 0.8182
N -0.0174 -2.0813 1.4382
C 0.7284 -0.7821 1.2110
C 2.1254 -0.9677 0.6640
Cl 3.1923 -1.7230 1.8761
C -0.1340 0.0356 0.2827
C -0.6298 1.2739 0.6830
C -1.4056 2.0415 -0.1768
C -1.6888 1.5553 -1.4457
Cl -2.6579 2.5002 -2.5209
C -1.2119 0.3198 -1.8643
C -0.4370 -0.4362 -0.9949
H 0.7570 -0.3096 2.1922
H 2.1234 -1.6119 -0.2094
H 2.5546 -0.0037 0.4100
H -0.4087 1.6450 1.6747
H -1.7905 3.0024 0.1302
H -1.4504 -0.0426 -2.8529
H -0.0777 -1.4052 -1.3152

19
O=N[C@@H](CCl)c1ccc(Cl)cc1 conformer 3, 0.028 eV
O 2.6311 0.2313 -1.9407
N 2.3763 -0.3326 -0.9048
C 1.5583 0.4952 0.0520
C 1.4822 1.9516 -0.3632
Cl 0.6976 2.8959 0.9264
C 0.2174 -0.1817 0.1614
C -0.2508 -0.6413 1.3882
C -1.4982 -1.2447 1.4917
C -2.2724 -1.3925 0.3496
Cl -3.8261 -2.1429 0.4655
C -1.8217 -0.9494 -0.8873
C -0.5749 -0.3452 -0.9740
H 2.0834 0.3998 1.0038
H 2.4724 2.3684 -0.5169
H 0.8972 2.0825 -1.2671
H 0.3570 -0.5169 2.2741
H -1.8688 -1.5950 2.4431
H -2.4391 -1.0791 -1.7632
H -0.2209 -0.0034 -1.9384

19
O=N[C@@H](CCl)c1ccc(Cl)cc1 conformer 4, 0.085 eV
O -3.1991 -0.1338 1.6917
N -2.1126 0.3121 1.4268
C -1.5281 -0.3347 0.1920
C -2.2387 0.2436 -1.0246
Cl -2.0036 2.0013 -1.1955
C -0.0362 -0.1869 0.1836
C 0.7490 -1.2359 -0.2913
C 2.1329 -1.1283 -0.3409
C 2.7309 0.0431 0.1023
Cl 4.4545 0.1875 0.0530
C 1.9705 1.0966 0.5907
C 0.5865 0.9790 0.6284
H -1.8093 -1.3901 0.2366
H -3.3079 0.0696 -0.9384
H -1.8576 -0.2204 -1.9293
H 0.2779 -2.1524 -0.6233
H 2.7418 -1.9406 -0.7080
H 2.4578 1.9960 0.9358
H -0.0085 1.7945 1.0105

O=N[C@@H](CCl)c1cccs1

conformer  shape                                                   relative energy (eV)
1          O1-N2-C3-C4 132°; N2-C3-C4-Cl5 -66°; N2-C3-C6-C7 113°   0.000
2          O1-N2-C3-C4 123°; N2-C3-C4-Cl5 -178°; N2-C3-C6-C7 118°  0.042
3          O1-N2-C3-C4 89°; N2-C3-C4-Cl5 61°; N2-C3-C6-C7 -40°     0.112

16
O=N[C@@H](CCl)c1cccs1 conformer 1, 0.000 eV
O 0.8910 -1.3828 2.5881
N 0.4115 -1.6320 1.5159
C 0.9240 -0.7320 0.4123
C 1.3149 -1.6208 -0.7500
Cl 2.6980 -2.6551 -0.3142
C -0.1835 0.2026 0.0606
C -0.2127 1.5564 0.2625
C -1.4301 2.1493 -0.1650
C -2.3032 1.2313 -0.6750
S -1.6569 -0.3511 -0.6375
H 1.7776 -0.1717 0.7951
H 1.6056 -1.0191 -1.6051
H 0.4930 -2.2773 -1.0257
H 0.6110 2.1003 0.7000
H -1.6470 3.2036 -0.0983
H -3.2930 1.3982 -1.0639

16
O=N[C@@H](CCl)c1cccs1 conformer 2, 0.042 eV
O 0.6099 -2.9058 1.1356
N -0.2812 -2.1325 0.9026
C -0.0012 -1.2488 -0.2923
C -1.1657 -1.4766 -1.2442
Cl -0.9419 -0.5324 -2.7311
C 0.1227 0.1492 0.2044
C 1.2263 0.9530 0.1228
C 1.0141 2.2366 0.6928
C -0.2453 2.3753 1.2016
S -1.1764 0.9555 0.9943
H 0.9399 -1.5669 -0.7422
H -1.2282 -2.5233 -1.5291
H -2.1039 -1.1668 -0.7918
H 2.1470 0.6358 -0.3426
H 1.7570 3.0175 0.7223
H -0.6731 3.2302 1.6971

16
O=N[C@@H](CCl)c1cccs1 conformer 3, 0.112 eV
O -2.6738 -1.8751 0.3397
N -2.0236 -0.9513 -0.0750
C -0.5410 -1.1626 0.1398
C 0.0029 -1.9084 -1.0734
Cl -0.2062 -1.0088 -2.5940
C 0.0946 0.1581 0.4096
C -0.1566 1.3634 -0.1877
C 0.6527 2.4087 0.3346
C 1.4988 1.9771 1.3155
S 1.3115 0.3037 1.6153
H -0.4378 -1.8360 0.9944
H 1.0668 -2.0845 -0.9456
H -0.5173 -2.8564 -1.1848
H -0.8942 1.4902 -0.9635
H 0.6064 3.4325 -0.0020
H 2.2170 2.5495 1.8768